# Reaction thermochemistry (computed, isolated molecules, 298.15 K, machine-learned potential, ±0.04 eV)

reaction: type; ΔH (eV); ΔG (eV)
- O=C(O)CNC(=O)c1cccc(Cl)c1 + O[N+](=O)[O-] = O=C(O)CNC(=O)c1cccc(Cl)c1[N+](=O)[O-] + O: nitration of the aromatic ring with nitric acid; -0.886; -0.817
- O=C(O)CNC(=O)c1cccc(Cl)c1 + O[N+](=O)[O-] = O=C(O)CNC(=O)c1cc(Cl)cc([N+](=O)[O-])c1 + O: nitration of the aromatic ring with nitric acid; -1.226; -1.159
- COCC(OC)(OC)P(C)C + ClCl = COCC(OC)(OCCl)P(C)C + Cl: chlorination of a saturated carbon; -1.347; -1.320
- COCC(OC)(OC)P(C)C + C = COC + COC(C)(OC)P(C)C: exchange of groups with methane; 0.164; 0.067